Enthalpies of homolysis, calculated (isolated molecules, 298.15 K, ±0.5 kcal/mol):

COC(O)(CC(=O)O)Cc1ccc(N)cc1

bond	radicals formed	enthalpy of homolysis (kcal/mol)
C-O	methyl radical ([CH3]) + Nc1ccc(CC([O])(O)CC(=O)O)cc1	84.8
C-O	methoxy radical (C[O]) + Nc1ccc(C[C](O)CC(=O)O)cc1	89.3
C-O	CO[C](CC(=O)O)Cc1ccc(N)cc1 + hydroxyl radical ([OH])	102.0
C-C	CO[C](O)Cc1ccc(N)cc1 + [CH2]C(=O)O	87.0
C-C	[CH2]C(O)(Cc1ccc(N)cc1)OC + O=[C]O	95.1
C-O	COC(O)(C[C]=O)Cc1ccc(N)cc1 + hydroxyl radical ([OH])	110.9
C-C	CO[C](O)CC(=O)O + [CH2]c1ccc(N)cc1	77.1
C-C	[CH2]C(O)(CC(=O)O)OC + Nc1cc[c]cc1	105.5
C-N	COC(O)(CC(=O)O)Cc1cc[c]cc1 + amino radical ([NH2])	104.1
C-H	[CH2]OC(O)(CC(=O)O)Cc1ccc(N)cc1 + hydrogen atom ([H])	96.2
O-H	COC([O])(CC(=O)O)Cc1ccc(N)cc1 + hydrogen atom ([H])	108.7
C-H	COC(O)([CH]C(=O)O)Cc1ccc(N)cc1 + hydrogen atom ([H])	99.0
O-H	COC(O)(CC([O])=O)Cc1ccc(N)cc1 + hydrogen atom ([H])	111.2
C-H	COC(O)([CH]c1ccc(N)cc1)CC(=O)O + hydrogen atom ([H])	88.4
C-H	COC(O)(CC(=O)O)Cc1[c]cc(N)cc1 + hydrogen atom ([H])	112.3
C-H	COC(O)(CC(=O)O)Cc1c[c]c(N)cc1 + hydrogen atom ([H])	113.1
N-H	COC(O)(CC(=O)O)Cc1ccc([NH])cc1 + hydrogen atom ([H])	90.3

CC(C)(C)CC(=O)C(=O)CCN

bond	radicals formed	enthalpy of homolysis (kcal/mol)
C-C	methyl radical ([CH3]) + C[C](C)CC(=O)C(=O)CCN	85.6
C-C	tert-butyl radical (C[C](C)C) + [CH2]C(=O)C(=O)CCN	79.3
C-C	[CH2]C(C)(C)C + NCCC(=O)[C]=O	83.7
C-C	CC(C)(C)C[C]=O + NCC[C]=O	72.9
C-C	CC(C)(C)CC(=O)[C]=O + [CH2]CN	84.7
C-C	[CH2]C(=O)C(=O)CC(C)(C)C + [CH2]N	76.6
C-N	[CH2]CC(=O)C(=O)CC(C)(C)C + amino radical ([NH2])	86.4
C-H	[CH2]C(C)(C)CC(=O)C(=O)CCN + hydrogen atom ([H])	102.0
C-H	CC(C)(C)[CH]C(=O)C(=O)CCN + hydrogen atom ([H])	90.6
C-H	CC(C)(C)CC(=O)C(=O)[CH]CN + hydrogen atom ([H])	92.1
C-H	CC(C)(C)CC(=O)C(=O)C[CH]N + hydrogen atom ([H])	91.9
N-H	CC(C)(C)CC(=O)C(=O)CC[NH] + hydrogen atom ([H])	100.9

Fc1ccc(C(F)Cc2ccccc2)cc1

bond	radicals formed	enthalpy of homolysis (kcal/mol)
C-F	fluorine atom ([F]) + FC(Cc1ccccc1)c1cc[c]cc1	126.6
C-C	Fc1cc[c]cc1 + F[CH]Cc1ccccc1	105.5
C-F	Fc1ccc([CH]Cc2ccccc2)cc1 + fluorine atom ([F])	103.5
C-C	F[CH]c1ccc(F)cc1 + benzyl radical ([CH2]c1ccccc1)	69.2
C-C	[CH2]C(F)c1ccc(F)cc1 + phenyl radical ([c]1ccccc1)	105.5
C-H	Fc1[c]cc(C(F)Cc2ccccc2)cc1 + hydrogen atom ([H])	115.2
C-H	Fc1c[c]c(C(F)Cc2ccccc2)cc1 + hydrogen atom ([H])	113.2
C-H	F[C](Cc1ccccc1)c1ccc(F)cc1 + hydrogen atom ([H])	89.1
C-H	Fc1ccc(C(F)[CH]c2ccccc2)cc1 + hydrogen atom ([H])	91.1
C-H	Fc1ccc(C(F)Cc2[c]cccc2)cc1 + hydrogen atom ([H])	112.5
C-H	Fc1ccc(C(F)Cc2c[c]ccc2)cc1 + hydrogen atom ([H])	112.6
C-H	Fc1ccc(C(F)Cc2cc[c]cc2)cc1 + hydrogen atom ([H])	113.0

NCCOS(=O)(=O)O

bond	radicals formed	enthalpy of homolysis (kcal/mol)
C-N	amino radical ([NH2]) + [CH2]COS(=O)(=O)O	94.7
C-C	[CH2]N + [CH2]OS(=O)(=O)O	93.0
C-O	[CH2]CN + [O]S(=O)(=O)O	99.1
O-S	NCC[O] + O=[S](=O)O	92.3
O-S	NCCO[S](=O)=O + hydroxyl radical ([OH])	99.0
N-H	[NH]CCOS(=O)(=O)O + hydrogen atom ([H])	104.5
C-H	N[CH]COS(=O)(=O)O + hydrogen atom ([H])	93.7
C-H	NC[CH]OS(=O)(=O)O + hydrogen atom ([H])	100.3
O-H	NCCOS([O])(=O)=O + hydrogen atom ([H])	108.7

C=CC(C=O)NC=COC

bond	radicals formed	enthalpy of homolysis (kcal/mol)
C-C	vinyl radical ([CH]=C) + COC=CN[CH]C=O	72.3
C-C	C=C[CH]NC=COC + formyl radical ([CH]=O)	62.9
C-N	C=C[CH]C=O + COC=C[NH]	46.3
C-N	C=CC([NH])C=O + [CH]=COC	98.0
C-O	[CH]=CNC(C=C)C=O + methoxy radical (C[O])	98.5
C-O	C=CC(C=O)NC=C[O] + methyl radical ([CH3])	46.8
C-H	[CH]=CC(C=O)NC=COC + hydrogen atom ([H])	111.9
C-H	C=[C]C(C=O)NC=COC + hydrogen atom ([H])	109.6
C-H	C=C[C](C=O)NC=COC + hydrogen atom ([H])	65.7
C-H	C=CC([C]=O)NC=COC + hydrogen atom ([H])	90.9
N-H	C=CC(C=O)[N]C=COC + hydrogen atom ([H])	82.5
C-H	C=CC(C=O)N[C]=COC + hydrogen atom ([H])	106.7
C-H	C=CC(C=O)NC=[C]OC + hydrogen atom ([H])	109.1
C-H	[CH2]OC=CNC(C=C)C=O + hydrogen atom ([H])	98.3

C=CCC(O)=Cc1ccncc1

bond	radicals formed	enthalpy of homolysis (kcal/mol)
C-C	vinyl radical ([CH]=C) + [CH2]C(O)=Cc1ccncc1	85.2
C-C	allyl radical ([CH2]C=C) + O[C]=Cc1ccncc1	88.0
C-O	C=CC[C]=Cc1ccncc1 + hydroxyl radical ([OH])	110.1
C-C	[CH]=C(O)CC=C + [c]1ccncc1	119.0
C-H	[CH]=CCC(O)=Cc1ccncc1 + hydrogen atom ([H])	112.0
C-H	C=[C]CC(O)=Cc1ccncc1 + hydrogen atom ([H])	108.9
C-H	C=C[CH]C(O)=Cc1ccncc1 + hydrogen atom ([H])	79.2
O-H	C=CCC([O])=Cc1ccncc1 + hydrogen atom ([H])	79.9
C-H	C=CCC(O)=[C]c1ccncc1 + hydrogen atom ([H])	108.2
C-H	C=CCC(O)=Cc1[c]cncc1 + hydrogen atom ([H])	113.0
C-H	C=CCC(O)=Cc1c[c]ncc1 + hydrogen atom ([H])	107.1